**Heats of reaction (calculated, isolated molecules, 298.15 K, from a machine-learned potential, ±0.03 eV)**

reaction: type; ΔH (eV)
- CSc1cc(C(F)(F)F)no1 + O[N+](=O)[O-] ⇌ CSc1onc(C(F)(F)F)c1[N+](=O)[O-] + O: nitration of the aromatic ring with nitric acid; -0.971
- O=C(O)CC1COC(=O)C1O ⇌ O=C(O)CC1COC(=O)C1=O + [H][H]: loss of hydrogen from the alcohol; 1.019
- OC1CC(C2CC2)CO1 + ClCl ⇌ OC1OCC(C2CC2)C1Cl + Cl: chlorination of a saturated carbon; -1.252
- CC(=O)CN(Cc1ccccc1)C(=O)O + C ⇌ CC(C)=O + CN(Cc1ccccc1)C(=O)O: exchange of groups with methane; 0.162
- COc1nccnn1 + ClCl ⇌ COc1ncc(Cl)nn1 + Cl: chlorination of the aromatic ring; -1.205
- COC(=O)C=COC(C)=O + O ⇌ COC(=O)C(O)COC(C)=O: addition of water to the C=C bond; -0.410
- C[Si](C)(C)C(N)(C#N)CCO ⇌ C=CC(N)(C#N)[Si](C)(C)C + O: loss of water; 0.339
- c1ccc(OC2CCCC2)cc1 + ClCl ⇌ Clc1ccccc1OC1CCCC1 + Cl: chlorination of the aromatic ring; -1.221
- CC(=O)N1CCC(c2ccccc2)C1 + ClCl ⇌ CC(=O)N1CCC(c2ccccc2Cl)C1 + Cl: chlorination of the aromatic ring; -1.308
- c1ccc(Cc2ccc(-c3ccccc3)[nH]2)cc1 + ClCl ⇌ Clc1cc(Cc2ccccc2)[nH]c1-c1ccccc1 + Cl: chlorination of the aromatic ring; -1.192
- OCc1cc(Cl)c2[nH]cnc2c1 + ClCl ⇌ OC(Cl)c1cc(Cl)c2[nH]cnc2c1 + Cl: chlorination of a saturated carbon; -1.423
- CC1COCCC1S(C)(=O)=O + ClCl ⇌ CC1C(Cl)OCCC1S(C)(=O)=O + Cl: chlorination of a saturated carbon; -1.454